Enthalpies of homolysis (computed, isolated molecules, 298.15 K, ±1.9 kJ/mol)

methylthiobenzene, CSc1ccccc1:

bond	radicals formed	enthalpy of homolysis (kJ/mol)
C-S	methyl radical, [CH3] + [S]c1ccccc1	278
C-S	C[S] + phenyl radical, [c]1ccccc1	357
C-H	[CH2]Sc1ccccc1 + hydrogen atom, [H]	389
C-H	CSc1[c]cccc1 + hydrogen atom, [H]	465
C-H	CSc1c[c]ccc1 + hydrogen atom, [H]	466
C-H	CSc1cc[c]cc1 + hydrogen atom, [H]	471

chloromethylbenzene, ClCc1ccccc1:

bond	radicals formed	enthalpy of homolysis (kJ/mol)
C-Cl	chlorine atom, [Cl] + benzyl radical, [CH2]c1ccccc1	300
C-C	[CH2]Cl + phenyl radical, [c]1ccccc1	421
C-H	Cl[CH]c1ccccc1 + hydrogen atom, [H]	361
C-H	ClCc1[c]cccc1 + hydrogen atom, [H]	473
C-H	ClCc1c[c]ccc1 + hydrogen atom, [H]	472
C-H	ClCc1cc[c]cc1 + hydrogen atom, [H]	473

chlorobenzene, Clc1ccccc1:

bond	radicals formed	enthalpy of homolysis (kJ/mol)
C-Cl	chlorine atom, [Cl] + phenyl radical, [c]1ccccc1	405
C-H	Clc1[c]cccc1 + hydrogen atom, [H]	479
C-H	Clc1c[c]ccc1 + hydrogen atom, [H]	472
C-H	Clc1cc[c]cc1 + hydrogen atom, [H]	475

difluoromethylbenzene, FC(F)c1ccccc1:

bond	radicals formed	enthalpy of homolysis (kJ/mol)
C-F	fluorine atom, [F] + F[CH]c1ccccc1	451
C-C	F[CH]F + phenyl radical, [c]1ccccc1	442
C-H	F[C](F)c1ccccc1 + hydrogen atom, [H]	392
C-H	FC(F)c1[c]cccc1 + hydrogen atom, [H]	473
C-H	FC(F)c1c[c]ccc1 + hydrogen atom, [H]	473
C-H	FC(F)c1cc[c]cc1 + hydrogen atom, [H]	472

fluoromethylbenzene, FCc1ccccc1:

bond	radicals formed	enthalpy of homolysis (kJ/mol)
C-F	fluorine atom, [F] + benzyl radical, [CH2]c1ccccc1	414
C-C	[CH2]F + phenyl radical, [c]1ccccc1	432
C-H	F[CH]c1ccccc1 + hydrogen atom, [H]	365
C-H	FCc1[c]cccc1 + hydrogen atom, [H]	471
C-H	FCc1c[c]ccc1 + hydrogen atom, [H]	471
C-H	FCc1cc[c]cc1 + hydrogen atom, [H]	472

benzaldehyde, O=Cc1ccccc1:

bond	radicals formed	enthalpy of homolysis (kJ/mol)
C-C	formyl radical, [CH]=O + phenyl radical, [c]1ccccc1	414
C-H	O=[C]c1ccccc1 + hydrogen atom, [H]	380
C-H	O=Cc1[c]cccc1 + hydrogen atom, [H]	474
C-H	O=Cc1c[c]ccc1 + hydrogen atom, [H]	472
C-H	O=Cc1cc[c]cc1 + hydrogen atom, [H]	472